**Bond strengths of C#Cc1ccc(C=O)cc1F, calculated (gas phase, 298.15 K, ±2 kJ/mol)**

bond  radicals formed                            bond dissociation enthalpy (kJ/mol)
C-C   [C]#C + O=Cc1cc[c]c(F)c1                   589
C-H   [C]#Cc1ccc(C=O)cc1F + hydrogen atom ([H])  554
C-F   C#Cc1[c]cc(C=O)cc1 + fluorine atom ([F])   528
C-H   C#Cc1ccc(C=O)[c]c1F + hydrogen atom ([H])  487
C-H   C#Cc1[c]cc(C=O)cc1F + hydrogen atom ([H])  480
C-H   C#Cc1c[c]c(C=O)cc1F + hydrogen atom ([H])  479
C-C   C#Cc1cc[c]cc1F + formyl radical ([CH]=O)   413
C-H   C#Cc1ccc([C]=O)cc1F + hydrogen atom ([H])  382